# Geometry, computed (isolated molecules, Å, at the energy minimum)

16
C5H7NO2S
H 1.2912 -2.3563 2.0442
C -0.1473 0.8743 0.3869
S -3.0909 1.4201 -2.6523
H 2.2188 0.5528 1.7761
N -0.9670 0.0190 -1.6286
C -1.8606 0.1993 -2.5258
C 1.8300 -1.4451 2.2687
H -2.7692 2.0499 -1.5168
H 0.2252 -1.2138 0.1993
H 1.3800 -0.1903 -0.5991
H 2.4905 -1.4556 3.1227
O -1.0650 1.0100 -0.6310
C 0.7984 -0.2959 0.3193
O -0.1711 1.7077 1.2426
H -1.8456 -0.5235 -3.3301
C 1.6824 -0.3525 1.5240
SMILES: C=CCC(=O)O/N=C\S

25
C11H10FNO2
H -3.5539 1.4701 -4.5018
C 1.3083 -0.4781 4.5218
H -0.3542 1.3215 1.2886
C -0.4843 0.4163 -2.2835
C 0.7773 -0.3524 2.1630
H 1.2789 -0.0777 5.5237
C 1.9369 -1.6838 4.2798
H -2.1042 1.7711 -2.5827
H -0.5412 2.3323 -3.1353
O 0.0325 -0.5785 -2.6893
C -2.7117 1.0585 -5.0422
C -1.5045 0.9798 -4.4883
O -0.4990 0.8190 -0.9732
H 0.2272 1.1311 3.6125
N 0.1869 -0.0757 -0.1237
C -1.2009 1.4602 -3.1059
C 1.4231 -1.5764 1.9537
C 2.0061 -2.2482 3.0144
H -2.8892 0.7112 -6.0491
F 2.5017 -2.3356 5.3057
H 2.5092 -3.1936 2.8794
C 0.7260 0.1854 3.4481
H 1.4598 -1.9895 0.9564
H -0.6785 0.5506 -5.0399
C 0.1477 0.3824 1.0677
SMILES: C=CCC(=O)O/N=C/c1ccc(F)cc1

27
C11H12N2O2
C -0.3508 -1.8587 1.4985
C -3.0309 -2.6007 1.4461
H 2.3619 5.4699 -2.3937
C 1.8932 2.7737 -2.4357
H -1.5152 0.3019 -0.9453
H 1.7459 2.2600 -3.3899
C -0.8094 -2.8518 2.3412
O 0.5728 1.2523 -1.2597
N -2.5992 -4.2706 3.1445
C 1.8573 1.7050 -1.3682
O 2.7871 1.3013 -0.7386
H 4.0872 2.9353 -2.4488
C -2.5654 -1.6042 0.6012
H -3.2544 -1.1186 -0.0779
C -1.2261 -1.2173 0.6137
H -2.0433 -4.4308 3.9669
H -4.0728 -2.8908 1.4204
C -0.7834 -0.1609 -0.2867
H -3.5836 -4.2619 3.3487
N 0.4382 0.2167 -0.3024
H -0.1238 -3.3433 3.0192
C 3.1826 3.5291 -2.4368
H 1.0409 3.4391 -2.3046
H 0.6890 -1.5652 1.5158
C -2.1577 -3.2349 2.3302
C 3.2540 4.8578 -2.4222
H 4.2059 5.3675 -2.4357
SMILES: C=CCC(=O)O/N=C/c1ccc(N)cc1

27
C11H12N2O2
H -4.1536 1.3202 2.8737
O -0.9166 0.1005 0.7184
C -2.0149 0.2361 1.5259
C 0.5205 -0.9896 -1.4448
O -2.9454 -0.4815 1.2970
H 3.8905 -0.3019 -3.2146
N 2.4521 -2.2367 -4.3284
C 2.0867 -1.4740 -3.2310
H 0.2087 -2.4751 -2.9455
H -1.0863 1.1149 3.2310
H 1.9305 1.5256 0.4896
H -1.8010 2.2459 2.1243
C 1.1265 0.8444 0.2308
C -3.2312 1.2495 4.7520
N 0.1409 0.9787 1.0417
C 1.3735 0.0019 -0.9339
H 3.1256 -1.8167 -4.9448
H 1.6939 -2.6741 -4.8226
C 2.5884 0.2228 -1.5980
H 3.2650 0.9785 -1.2203
H -0.4202 -1.1955 -0.9645
C -1.9652 1.2817 2.6104
C 0.8772 -1.7113 -2.5700
H -4.1578 1.2698 5.3061
C -3.2213 1.2842 3.4218
H -2.3117 1.1961 5.3201
C 2.9453 -0.4943 -2.7245
SMILES: C=CCC(=O)O/N=C\c1ccc(N)cc1

25
C11H11NO2
H -2.6702 3.5936 -2.1939
O -1.2451 -1.0811 2.2753
C 0.3801 -4.6948 3.1920
C 0.7945 -2.2800 2.7567
H -0.1900 -5.4929 3.6435
C -1.6880 3.1638 -2.3278
C 0.0409 1.6475 -1.6090
C -0.1087 -1.3277 2.0093
H -1.2525 4.3209 -4.0858
C 0.5638 0.6278 -0.7002
C 0.8380 2.0630 -2.6752
H 1.5888 -2.6305 2.1014
O 0.6019 -0.7644 0.9835
C -0.8885 3.5746 -3.3945
H 1.8214 1.6303 -2.8063
H -1.8420 1.8797 -0.6087
H 1.2638 -1.6857 3.5465
H 1.2457 -4.9711 2.6044
C 0.3745 3.0241 -3.5671
H 1.5620 0.2333 -0.8758
H -0.8443 -3.1600 3.9330
N -0.1435 0.2065 0.2763
C -1.2305 2.2057 -1.4377
C 0.0310 -3.4209 3.3526
H 0.9969 3.3383 -4.3925
SMILES: C=CCC(=O)O/N=C/c1ccccc1

22
C9H9NO3
H -2.6048 -0.5043 -1.8210
O -0.7777 0.1118 -0.2943
C 2.7020 0.2106 2.4082
H -3.3217 -1.3730 -3.9658
O 1.0759 -0.4013 3.8199
H -0.7200 -0.3498 1.9968
C -0.6605 0.3553 -1.6387
H 4.2867 0.1742 4.0026
C 0.2618 -0.0905 1.6122
H 2.1696 -0.5653 5.5627
N 0.4583 0.1943 0.3808
O 0.3635 0.5729 -2.2091
C -2.0428 0.3263 -2.2457
H -2.5404 1.2429 -1.9155
H -1.3711 0.9775 -4.2374
C 2.2353 -0.3274 4.5176
H 3.1993 0.4983 1.4995
C -2.0035 0.2553 -3.7385
C 3.2613 0.0415 3.7083
H -2.6510 -0.6453 -5.5259
C -2.6949 -0.6337 -4.4470
C 1.3747 -0.0702 2.5304
SMILES: C=CCC(=O)O/N=C/c1ccco1